Bond dissociation enthalpy by substituent (calculated, gas phase, 298.15 K, ±0.02 eV):

substituent: molecule | product | bond dissociation enthalpy (eV)
benzyl: CN(CS)C(=O)CCc1ccccc1 | [CH3] + O=C(CCc1ccccc1)[N]CS | 3.827
cyclopropyl: CN(CS)C(=O)CC1CC1 | [CH3] + O=C(CC1CC1)[N]CS | 3.868
methoxycarbonyl: COC(=O)CC(=O)N(C)CS | COC(=O)CC(=O)[N]CS + [CH3] | 3.874
amino: CN(CS)C(=O)CN | [CH3] + NCC(=O)[N]CS | 3.881
phenyl: CN(CS)C(=O)Cc1ccccc1 | [CH3] + O=C(Cc1ccccc1)[N]CS | 3.906
methylsulfonyl: CN(CS)C(=O)CS(C)(=O)=O | [CH3] + CS(=O)(=O)CC(=O)[N]CS | 3.915
ethynyl: C#CCC(=O)N(C)CS | C#CCC(=O)[N]CS + [CH3] | 3.918
formyl: CN(CS)C(=O)CC=O | [CH3] + O=CCC(=O)[N]CS | 3.928
cyano: CN(CS)C(=O)CC#N | [CH3] + N#CCC(=O)[N]CS | 3.929
hydroxy: CN(CS)C(=O)CO | [CH3] + O=C(CO)[N]CS | 3.932
methoxy: COCC(=O)N(C)CS | COCC(=O)[N]CS + [CH3] | 3.951
acetyl: CC(=O)CC(=O)N(C)CS | CC(=O)CC(=O)[N]CS + [CH3] | 3.978

aminomethyl: NCC(C=O)CC1CC1 | NCC([CH]C1CC1)C=O + [H] | 4.159
2-hydroxyethyl: O=CC(CCO)CC1CC1 | O=CC([CH]C1CC1)CCO + [H] | 4.193
H: O=CCCC1CC1 | O=CC[CH]C1CC1 + [H] | 4.215
cyanomethyl: N#CCC(C=O)CC1CC1 | N#CCC([CH]C1CC1)C=O + [H] | 4.216
4-methoxyphenyl: COc1ccc(C(C=O)CC2CC2)cc1 | COc1ccc(C([CH]C2CC2)C=O)cc1 + [H] | 4.224
trifluoromethoxy: O=CC(CC1CC1)OC(F)(F)F | O=CC([CH]C1CC1)OC(F)(F)F + [H] | 4.229
nitro: O=CC(CC1CC1)[N+](=O)[O-] | O=CC([CH]C1CC1)[N+](=O)[O-] + [H] | 4.229